Computed forces (±9 meV/Å), one bond to hydrogen stretched or pressed. Atoms in the order of the SMILES, hydrogens last

molecule,bond,relaxed length (Å),length (Å),"force on H, away from its neighbour (meV/Å)",energy above the relaxed shape (meV)
C[C@H](CS(C)(=O)=O)OC(=O)Cc1ccncc1,C14–H30,1.083,1.407,-4672,1028
CS/C=C\C=C\c1cccs1,C4–H16,1.084,1.192,-2731,164